# Bond dissociation enthalpy by substituent (computed, gas phase, 298.15 K, machine-learned potential, ±0.6 kcal/mol)

substituent: molecule; product; bond dissociation enthalpy (kcal/mol)
diazomethyl: CS(=O)(=O)CNC(=O)CC=[N+]=[N-]; CS(=O)(=O)CNC(=O)[CH]C=[N+]=[N-] + [H]; 74.2
hydroxy: CS(=O)(=O)CNC(=O)CO; CS(=O)(=O)CNC(=O)[CH]O + [H]; 84.2
dimethylamino: CN(C)CC(=O)NCS(C)(=O)=O; CN(C)[CH]C(=O)NCS(C)(=O)=O + [H]; 85.5
acetamido: CC(=O)NCC(=O)NCS(C)(=O)=O; CC(=O)N[CH]C(=O)NCS(C)(=O)=O + [H]; 86.2
ethynyl: C#CCC(=O)NCS(C)(=O)=O; C#C[CH]C(=O)NCS(C)(=O)=O + [H]; 86.4
methoxy: COCC(=O)NCS(C)(=O)=O; CO[CH]C(=O)NCS(C)(=O)=O + [H]; 88.3
mercapto: CS(=O)(=O)CNC(=O)CS; CS(=O)(=O)CNC(=O)[CH]S + [H]; 89.8
formyl: CS(=O)(=O)CNC(=O)CC=O; CS(=O)(=O)CNC(=O)[CH]C=O + [H]; 90.3
acetyl: CC(=O)CC(=O)NCS(C)(=O)=O; CC(=O)[CH]C(=O)NCS(C)(=O)=O + [H]; 91.2
cyclopropyl: CS(=O)(=O)CNC(=O)CC1CC1; CS(=O)(=O)CNC(=O)[CH]C1CC1 + [H]; 91.2
cyano: CS(=O)(=O)CNC(=O)CC#N; CS(=O)(=O)CNC(=O)[CH]C#N + [H]; 91.5
chloro: CS(=O)(=O)CNC(=O)CCl; CS(=O)(=O)CNC(=O)[CH]Cl + [H]; 92.7
carbamoyl: CS(=O)(=O)CNC(=O)CC(N)=O; CS(=O)(=O)CNC(=O)[CH]C(N)=O + [H]; 93.0
ethyl: CCCC(=O)NCS(C)(=O)=O; CC[CH]C(=O)NCS(C)(=O)=O + [H]; 94.2
acetoxy: CC(=O)OCC(=O)NCS(C)(=O)=O; CC(=O)O[CH]C(=O)NCS(C)(=O)=O + [H]; 94.8
aminomethyl: CS(=O)(=O)CNC(=O)CCN; CS(=O)(=O)CNC(=O)[CH]CN + [H]; 96.0
nitro: CS(=O)(=O)CNC(=O)C[N+](=O)[O-]; CS(=O)(=O)CNC(=O)[CH][N+](=O)[O-] + [H]; 96.0
hydroxymethyl: CS(=O)(=O)CNC(=O)CCO; CS(=O)(=O)CNC(=O)[CH]CO + [H]; 97.7
dimethoxyphosphoryl: COP(=O)(CC(=O)NCS(C)(=O)=O)OC; COP(=O)([CH]C(=O)NCS(C)(=O)=O)OC + [H]; 97.7
methylsulfonyl: CS(=O)(=O)CNC(=O)CS(C)(=O)=O; CS(=O)(=O)[CH]C(=O)NCS(C)(=O)=O + [H]; 100.2

carbamoyl: COC(=O)c1cccc(C(=O)OCC(N)=O)c1; COC(=O)c1[c]ccc(C(=O)OCC(N)=O)c1 + [H]; 113.5
aminomethyl: COC(=O)c1cccc(C(=O)OCCN)c1; COC(=O)c1[c]ccc(C(=O)OCCN)c1 + [H]; 113.6
methylthio: COC(=O)c1cccc(C(=O)OCSC)c1; COC(=O)c1[c]ccc(C(=O)OCSC)c1 + [H]; 113.9
cyclopropyl: COC(=O)c1cccc(C(=O)OCC2CC2)c1; COC(=O)c1[c]ccc(C(=O)OCC2CC2)c1 + [H]; 113.9
isopropyl: COC(=O)c1cccc(C(=O)OCC(C)C)c1; COC(=O)c1[c]ccc(C(=O)OCC(C)C)c1 + [H]; 113.9
methyl: CCOC(=O)c1cccc(C(=O)OC)c1; CCOC(=O)c1cc[c]c(C(=O)OC)c1 + [H]; 113.9
vinyl: C=CCOC(=O)c1cccc(C(=O)OC)c1; C=CCOC(=O)c1cc[c]c(C(=O)OC)c1 + [H]; 113.9
H: COC(=O)c1cccc(C(=O)OC)c1; COC(=O)c1[c]ccc(C(=O)OC)c1 + [H]; 114.0
carboxy: COC(=O)c1cccc(C(=O)OCC(=O)O)c1; COC(=O)c1[c]ccc(C(=O)OCC(=O)O)c1 + [H]; 114.0
methoxycarbonyl: COC(=O)COC(=O)c1cccc(C(=O)OC)c1; COC(=O)COC(=O)c1cc[c]c(C(=O)OC)c1 + [H]; 114.0
mercapto: COC(=O)c1cccc(C(=O)OCS)c1; COC(=O)c1[c]ccc(C(=O)OCS)c1 + [H]; 114.0
fluoro: COC(=O)c1cccc(C(=O)OCF)c1; COC(=O)c1[c]ccc(C(=O)OCF)c1 + [H]; 114.0
nitro: COC(=O)c1cccc(C(=O)OC[N+](=O)[O-])c1; COC(=O)c1[c]ccc(C(=O)OC[N+](=O)[O-])c1 + [H]; 114.1
ethynyl: C#CCOC(=O)c1cccc(C(=O)OC)c1; C#CCOC(=O)c1cc[c]c(C(=O)OC)c1 + [H]; 114.1
ethyl: CCCOC(=O)c1cccc(C(=O)OC)c1; CCCOC(=O)c1cc[c]c(C(=O)OC)c1 + [H]; 114.2
trifluoromethyl: COC(=O)c1cccc(C(=O)OCC(F)(F)F)c1; COC(=O)c1[c]ccc(C(=O)OCC(F)(F)F)c1 + [H]; 114.3
cyano: COC(=O)c1cccc(C(=O)OCC#N)c1; COC(=O)c1[c]ccc(C(=O)OCC#N)c1 + [H]; 114.3
acetyl: COC(=O)c1cccc(C(=O)OCC(C)=O)c1; COC(=O)c1[c]ccc(C(=O)OCC(C)=O)c1 + [H]; 114.3
methylsulfonyl: COC(=O)c1cccc(C(=O)OCS(C)(=O)=O)c1; COC(=O)c1[c]ccc(C(=O)OCS(C)(=O)=O)c1 + [H]; 114.3
hydroxy: COC(=O)c1cccc(C(=O)OCO)c1; COC(=O)c1[c]ccc(C(=O)OCO)c1 + [H]; 115.1